Reaction thermochemistry, computed (gas phase, 298.15 K, machine-learned potential, ±0.7 kcal/mol)

| reaction | type | reaction enthalpy (kcal/mol) |
| --- | --- | --- |
| COC(=O)C(C)CCCN + chlorine, ClCl = COC(=O)C(C)CCC(N)Cl + hydrogen chloride, Cl | chlorination of a saturated carbon | -36.4 |
| COC(=O)C(C)CCCN + chlorine, ClCl = COC(=O)C(C)(Cl)CCCN + hydrogen chloride, Cl | chlorination of a saturated carbon | -28.6 |
| COC(=O)C(C)CCCN + water, O = CC(CCCN)C(=O)O + methanol, CO | hydrolysis of the C(=O)-O bond | 5.1 |
| COC(=O)C(C)CCCN + methane, C = CCCN + COC(=O)C(C)C | exchange of groups with methane | 3.0 |